Computed bond dissociation enthalpies of C#CCS(=O)(=O)NCO (gas phase, 298.15 K, from a machine-learned potential, ±2 kJ/mol):

bond: radicals formed, bond dissociation enthalpy (kJ/mol)
C-C: [C]#C + [CH2]S(=O)(=O)NCO, 522
C-S: C#C[CH2] + O=[S](=O)NCO, 264
N-S: C#CC[S](=O)=O + [NH]CO, 325
C-N: C#CCS([NH])(=O)=O + [CH2]O, 389
C-O: C#CCS(=O)(=O)N[CH2] + [OH] (hydroxyl radical), 406
C-H: [C]#CCS(=O)(=O)NCO + [H] (hydrogen atom), 561
C-H: C#C[CH]S(=O)(=O)NCO + [H] (hydrogen atom), 382
N-H: C#CCS(=O)(=O)[N]CO + [H] (hydrogen atom), 444
C-H: C#CCS(=O)(=O)N[CH]O + [H] (hydrogen atom), 408
O-H: C#CCS(=O)(=O)NC[O] + [H] (hydrogen atom), 450